Bond lengths and angles of NC(=O)Cc1cccc(CO)c1, calculated (isolated molecules, atoms numbered as in the SMILES, hydrogens last):

{"bond": "N1-C2", "length_angstrom": 1.355}
{"bond": "C2=O3", "length_angstrom": 1.215}
{"bond": "C2-C4", "length_angstrom": 1.526}
{"bond": "C4-C5", "length_angstrom": 1.501}
{"bond": "C5:C6", "length_angstrom": 1.393}
{"bond": "C6:C7", "length_angstrom": 1.393}
{"bond": "C7:C8", "length_angstrom": 1.388}
{"bond": "C8:C9", "length_angstrom": 1.396}
{"bond": "C9-C10", "length_angstrom": 1.507}
{"bond": "C10-O11", "length_angstrom": 1.418}
{"bond": "C9:C12", "length_angstrom": 1.391}
{"bond": "C12:C5", "length_angstrom": 1.397}

{"angle": "N1-C2-O3", "value_degrees": 122.8}
{"angle": "N1-C2-C4", "value_degrees": 116.5}
{"angle": "O3-C2-C4", "value_degrees": 120.7}
{"angle": "C2-C4-C5", "value_degrees": 116.4}
{"angle": "C4-C5-C6", "value_degrees": 121.0}
{"angle": "C4-C5-C12", "value_degrees": 120.4}
{"angle": "C6-C5-C12", "value_degrees": 118.6}
{"angle": "C5-C6-C7", "value_degrees": 120.5}
{"angle": "C6-C7-C8", "value_degrees": 120.3}
{"angle": "C7-C8-C9", "value_degrees": 120.1}
{"angle": "C8-C9-C10", "value_degrees": 120.2}
{"angle": "C8-C9-C12", "value_degrees": 119.1}
{"angle": "C10-C9-C12", "value_degrees": 120.6}
{"angle": "C9-C10-O11", "value_degrees": 113.0}